**Computed geometry and vibrations (gas phase, Å, at the energy minimum)**

**CN(C)/C=N/CN(C)C, C6H15N3**

24
C6H15N3
H -0.697 -1.814 -0.881
H -2.398 2.361 -0.992
H -0.620 -3.508 -0.360
H 0.362 3.379 -1.552
H 1.792 -3.497 -0.467
C -0.336 1.000 0.610
H -1.081 0.891 1.406
N -0.483 2.146 -0.117
H 1.818 -1.796 -0.980
H -2.314 2.589 0.763
H 1.578 -0.881 1.932
H 1.366 2.000 -1.040
H -0.192 -0.913 2.070
N 0.630 -2.252 0.730
C -0.597 -2.477 -0.011
H -1.684 3.835 -0.317
H 0.002 1.738 -2.131
H -1.453 -2.318 0.644
C 0.358 2.325 -1.278
C 0.649 -0.953 1.363
C -1.789 2.761 -0.174
H 2.698 -2.305 0.472
C 1.793 -2.467 -0.113
N 0.600 0.156 0.422

Harmonic vibrations (cm^-1): 39, 76, 91, 128, 162, 213, 221, 242, 258, 277, 344, 364, 406, 422, 487, 528, 674, 852, 897, 985, 1027, 1065, 1073, 1078, 1089, 1120, 1132, 1134, 1176, 1191, 1221, 1298, 1322, 1362, 1388, 1402, 1432, 1438, 1445, 1465, 1472, 1486, 1489, 1494, 1497, 1500, 1511, 1516, 1525, 1539, 1713, 2965, 2971, 2988, 2995, 3005, 3020, 3064, 3068, 3075, 3083, 3095, 3111, 3116, 3130, 3160
Zero-point energy: 136.0 kcal/mol
Entropy at 298.15 K (vibrations below 60 cm^-1 counted as 60): 434.1 J/(mol K)
Rotational constants (GHz): 3.331, 0.750, 0.711

**C[Si](C)(C)[C@]12CCC[C@]1(CCc1cnco1)CSC2, C15H25NOSSi**

44
C15H25NOSSi
H -2.075 -0.930 0.368
C 0.506 0.574 1.367
O 1.058 -3.663 2.360
H -1.116 -1.268 -1.921
S 0.898 -0.115 -2.654
C 0.519 3.321 -1.641
C 0.558 -1.597 0.159
H -0.677 3.323 1.384
H -2.708 3.602 -2.124
H -1.623 4.349 0.316
H -1.077 -0.492 2.435
C -0.750 0.468 -0.648
C -0.980 0.364 1.769
C 2.157 -4.770 0.818
N 1.711 -5.703 1.753
H -3.214 1.933 -1.873
H -2.075 2.331 -3.162
H 0.753 1.636 1.311
H 2.609 -2.223 -0.197
C 0.570 -0.059 -0.022
H 2.348 -1.519 1.391
H 0.159 4.312 -1.929
C -2.365 2.565 -2.138
H 0.298 -2.100 -0.771
C 1.762 -3.532 1.188
H 2.570 -0.245 -0.924
C -1.771 0.116 0.450
C -0.821 -0.222 -2.009
C 1.645 0.315 -1.029
H -0.198 -1.869 0.894
C 1.903 -2.166 0.630
C -1.446 3.313 0.612
H 1.316 3.469 -0.911
H -2.684 0.710 0.405
H -1.482 0.256 -2.728
H 0.936 2.842 -2.526
H 1.878 1.376 -1.003
Si -0.938 2.378 -0.936
H -1.363 1.226 2.309
H 0.581 -5.319 3.513
H -2.369 2.939 1.053
H 2.728 -5.059 -0.045
H 1.187 0.123 2.088
C 1.081 -4.991 2.620

Harmonic vibrations (cm^-1): 22, 34, 39, 50, 94, 120, 127, 179, 183, 203, 212, 214, 224, 239, 250, 250, 257, 270, 283, 306, 326, 344, 366, 381, 427, 433, 511, 592, 606, 652, 655, 661, 678, 688, 690, 697, 710, 719, 734, 754, 772, 779, 797, 821, 840, 850, 859, 864, 872, 876, 898, 917, 934, 936, 961, 990, 992, 1012, 1041, 1051, 1085, 1109, 1113, 1124, 1133, 1144, 1158, 1174, 1198, 1222, 1241, 1245, 1258, 1267, 1276, 1283, 1286, 1288, 1296, 1301, 1317, 1325, 1331, 1357, 1372, 1395, 1461, 1462, 1466, 1473, 1475, 1479, 1481, 1490, 1505, 1510, 1514, 1519, 1528, 1557, 1651, 3022, 3024, 3028, 3040, 3040, 3052, 3054, 3070, 3074, 3078, 3092, 3097, 3098, 3101, 3103, 3106, 3111, 3121, 3125, 3126, 3127, 3132, 3146, 3272, 3284
Zero-point energy: 236.8 kcal/mol
Entropy at 298.15 K (vibrations below 60 cm^-1 counted as 60): 602.9 J/(mol K)
Rotational constants (GHz): 0.685, 0.174, 0.157

**CC(=O)OCSSCc1ccc(Cl)cc1, C10H11ClO2S2**

26
C10H11ClO2S2
C -1.640 -0.664 1.667
S -1.956 2.326 1.447
H 0.911 -2.887 -0.221
C 1.345 -2.561 0.719
O -0.626 -1.276 0.880
S -1.106 0.836 2.539
Cl 1.355 -1.630 -3.206
O 0.306 -1.959 2.805
C -0.645 2.833 0.283
C -0.548 0.067 -2.313
C 1.654 0.299 -1.344
C 1.177 1.324 -0.533
H 0.172 3.272 0.851
H -2.432 -0.388 0.981
C 0.782 -0.326 -2.219
H 1.849 1.807 0.164
C -0.150 1.736 -0.605
H 2.107 -1.815 0.497
H 1.807 -3.388 1.248
H -1.984 -1.362 2.425
C -1.004 1.099 -1.507
H 2.687 -0.014 -1.294
H -1.209 -0.433 -3.005
H -2.041 1.404 -1.567
H -1.125 3.627 -0.293
C 0.315 -1.928 1.602

Harmonic vibrations (cm^-1): 26, 37, 49, 56, 65, 84, 105, 114, 150, 201, 241, 256, 324, 330, 355, 362, 413, 424, 465, 509, 523, 601, 638, 653, 663, 703, 728, 737, 829, 835, 840, 841, 893, 962, 964, 981, 1016, 1035, 1059, 1070, 1118, 1119, 1166, 1196, 1228, 1253, 1268, 1300, 1315, 1338, 1348, 1407, 1436, 1457, 1467, 1478, 1486, 1531, 1623, 1647, 1799, 3048, 3065, 3091, 3115, 3143, 3176, 3177, 3178, 3182, 3206, 3211
Zero-point energy: 121.1 kcal/mol
Entropy at 298.15 K (vibrations below 60 cm^-1 counted as 60): 541.8 J/(mol K)
Rotational constants (GHz): 0.599, 0.345, 0.249